Computed positions (bohr) and forces (hartree/bohr, ±0.00018), a distorted molecule. Atoms in the order of the SMILES, hydrogens last

N#CCNC(=O)Nc1ccc(C#N)cc1

Energy above the relaxed shape: 0.0256 hartree

atom x y z Fx Fy Fz
N1 9.741 -1.992 -1.305 -0.0004 -0.0001 -0.0003
C2 7.983 -2.637 -2.430 0.0005 0.0001 0.0003
C3 5.742 -3.360 -3.914 0.0002 -0.0004 0.0002
N4 3.745 -1.502 -3.797 -0.0004 0.0003 -0.0001
C5 2.151 -1.596 -1.718 0.0000 0.0001 -0.0004
O6 2.151 -3.355 -0.253 0.0001 0.0000 0.0002
N7 0.565 0.458 -1.581 -0.0013 0.0047 -0.0047
C8 -1.322 0.906 0.219 0.0181 -0.0371 0.0278
C9 -1.392 -0.653 2.506 -0.1441 0.1667 -0.0410
C10 -3.455 0.132 4.151 0.0388 -0.0286 -0.0114
C11 -5.142 2.092 3.650 0.0066 -0.0025 -0.0051
C12 -7.106 2.696 5.412 0.0004 -0.0011 0.0009
N13 -8.697 3.190 6.832 0.0003 0.0001 -0.0005
C14 -4.905 3.472 1.412 0.0000 0.0001 0.0000
C15 -3.009 2.877 -0.283 -0.0002 -0.0047 0.0070
H16 5.006 -5.131 -3.179 0.0000 0.0001 -0.0001
H17 6.308 -3.638 -5.869 0.0001 0.0000 -0.0001
H18 4.189 0.225 -4.458 0.0001 -0.0001 -0.0001
H19 0.525 1.609 -3.092 0.0010 -0.0004 -0.0007
H20 -0.256 -1.991 2.852 0.0829 -0.0982 0.0259
H21 -3.635 -0.929 5.885 -0.0035 0.0014 0.0025
H22 -6.202 4.996 1.015 -0.0001 0.0002 -0.0002
H23 -2.832 3.949 -2.014 0.0009 -0.0008 -0.0002